Calculated bonds broken and formed (gas phase, 298.15 K, bond dissociation enthalpies in kJ/mol, from a machine-learned potential, ±2 kJ/mol)

c1cn(C2CC2)nn1 + N (ammonia) -> Nn1ccnn1 + C1CC1 (cyclopropane)
Broken: N-C in c1cn(C2CC2)nn1 435.2, N-H in N (ammonia) 448.6
Formed: N-N in Nn1ccnn1 320.4, C-H in C1CC1 (cyclopropane) 454.7
ΔH = 883.8 - 775.1 = 108.7 kJ/mol

CSC1CCC1P(C)C + [H][H] (hydrogen) -> CP(C)C1CCC1 (dimethylphosphinocyclobutane) + CS (methanethiol)
Broken: C-S in CSC1CCC1P(C)C 308.7, H-H in [H][H] (hydrogen) 435.4
Formed: C-H in CP(C)C1CCC1 (dimethylphosphinocyclobutane) 412.8, S-H in CS (methanethiol) 360.3
ΔH = 744.1 - 773.1 = -29.0 kJ/mol

O=Cc1ccc(Cl)s1 + F (hydrogen fluoride) -> Fc1ccc(Cl)s1 + C=O (formaldehyde)
Broken: C-C in O=Cc1ccc(Cl)s1 437.3, F-H in F (hydrogen fluoride) 570.3
Formed: C-F in Fc1ccc(Cl)s1 516.6, C-H in C=O (formaldehyde) 368.5
ΔH = 1007.6 - 885.1 = 122.5 kJ/mol